Computed heats of reaction (gas phase, 298.15 K, from a machine-learned potential, ±4 kJ/mol)

reaction: type; reaction enthalpy (kJ/mol)
CCc1cccc(NCOC(C)=O)c1 + O[N+](=O)[O-] = CCc1ccc([N+](=O)[O-])c(NCOC(C)=O)c1 + O: nitration of the aromatic ring with nitric acid; -126.4
CCc1cccc(NCOC(C)=O)c1 + ClCl = CC(=O)OCNc1cccc(C(C)Cl)c1 + Cl: chlorination of a saturated carbon; -125.9